Computed positions (Å), a relaxed molecule. Atoms in the order of the SMILES, hydrogens last

COCC(=O)O[C@H](C)CC#N:

| atom | x (Å) | y (Å) | z (Å) |
| --- | --- | --- | --- |
| C1 | 0.02 | 3.25 | 1.58 |
| O2 | 1.26 | 2.57 | 1.50 |
| C3 | 1.31 | 1.66 | 0.45 |
| C4 | 0.54 | 0.39 | 0.72 |
| O5 | -0.10 | 0.13 | 1.71 |
| O6 | 0.66 | -0.44 | -0.34 |
| C7 | 0.00 | -1.71 | -0.23 |
| C8 | 0.64 | -2.61 | -1.26 |
| C9 | -1.51 | -1.53 | -0.44 |
| C10 | -1.81 | -0.96 | -1.76 |
| N11 | -2.03 | -0.52 | -2.80 |
| H12 | 0.10 | 3.97 | 2.39 |
| H13 | -0.80 | 2.55 | 1.81 |
| H14 | -0.20 | 3.77 | 0.65 |
| H15 | 0.94 | 2.09 | -0.49 |
| H16 | 2.35 | 1.39 | 0.30 |
| H17 | 0.14 | -2.09 | 0.78 |
| H18 | 0.51 | -2.21 | -2.26 |
| H19 | 0.18 | -3.60 | -1.22 |
| H20 | 1.70 | -2.72 | -1.05 |
| H21 | -2.00 | -2.50 | -0.36 |
| H22 | -1.91 | -0.88 | 0.33 |

Double bond: C4=O5
Triple bond: C10#N11

Angles: C1–O2–C3 113°, O2–C3–C4 113°, C3–C4–O5 127°, C3–C4–O6 109°, O5–C4–O6 124°, C4–O6–C7 116°, O6–C7–C8 106°, O6–C7–C9 110°, C8–C7–C9 113°, C7–C9–C10 112°, C9–C10–N11 179°